Calculated bond lengths and angles (isolated molecules, atoms numbered as in the SMILES, hydrogens last):

O=C(O)Cc1ccc(-c2ccccc2)s1:

bond,length (Å)
O1=C2,1.199
C2-O3,1.351
C2-C4,1.512
C4-C5,1.490
C5:C6,1.366
C6:C7,1.419
C7:C8,1.371
C8-C9,1.465
C9:C10,1.399
C10:C11,1.388
C11:C12,1.391
C12:C13,1.390
C13:C14,1.389
C8:S15,1.725
S15:C5,1.718
C14:C9,1.398

angle,value (degrees)
O1-C2-O3,123.0
O1-C2-C4,126.7
O3-C2-C4,110.3
C2-C4-C5,114.0
C4-C5-C6,127.7
C4-C5-S15,121.5
C6-C5-S15,110.9
C5-C6-C7,113.0
C6-C7-C8,113.1
C7-C8-C9,128.3
C7-C8-S15,110.4
C9-C8-S15,121.3
C8-C9-C10,120.1
C8-C9-C14,121.2

O=C(O)Cc1ccc(C(F)(F)F)s1:

bond,length (Å)
O1=C2,1.199
C2-O3,1.349
C2-C4,1.512
C4-C5,1.491
C5:C6,1.367
C6:C7,1.419
C7:C8,1.364
C8-C9,1.488
C9-F10,1.335
C9-F11,1.338
C9-F12,1.340
C8:S13,1.714
S13:C5,1.716

angle,value (degrees)
O1-C2-O3,123.3
O1-C2-C4,126.4
O3-C2-C4,110.3
C2-C4-C5,113.8
C4-C5-C6,127.4
C4-C5-S13,121.1
C6-C5-S13,111.4
C5-C6-C7,112.9
C6-C7-C8,111.9
C7-C8-C9,126.7
C7-C8-S13,112.2
C9-C8-S13,121.1
C8-C9-F10,110.9
C8-C9-F11,112.0

O=C(O)Cc1ccc(O)s1:

bond,length (Å)
O1=C2,1.202
C2-O3,1.348
C2-C4,1.509
C4-C5,1.499
C5:C6,1.361
C6:C7,1.427
C7:C8,1.362
C8-O9,1.356
C8:S10,1.723
S10:C5,1.733

angle,value (degrees)
O1-C2-O3,123.0
O1-C2-C4,125.0
O3-C2-C4,112.0
C2-C4-C5,110.7
C4-C5-C6,127.9
C4-C5-S10,120.9
C6-C5-S10,111.2
C5-C6-C7,113.5
C6-C7-C8,111.4
C7-C8-O9,130.2
C7-C8-S10,112.7
O9-C8-S10,117.1
C8-S10-C5,91.1